Bond strengths, computed (gas phase, 298.15 K, some bonds left out, from a machine-learned potential, ±2 kJ/mol)

COc1ccc2cccc(C)c2c1:

| bond | radicals formed | bond dissociation enthalpy (kJ/mol) |
| --- | --- | --- |
| C-H | COc1[c]cc2cccc(C)c2c1 + [H] (hydrogen atom) | 476 |
| C-H | COc1ccc2[c]ccc(C)c2c1 + [H] (hydrogen atom) | 474 |
| C-H | COc1c[c]c2cccc(C)c2c1 + [H] (hydrogen atom) | 473 |
| C-H | COc1ccc2c[c]cc(C)c2c1 + [H] (hydrogen atom) | 472 |
| C-H | COc1[c]c2c(C)cccc2cc1 + [H] (hydrogen atom) | 471 |
| C-H | COc1ccc2cc[c]c(C)c2c1 + [H] (hydrogen atom) | 471 |
| C-C | COc1ccc2ccc[c]c2c1 + [CH3] (methyl radical) | 434 |
| C-O | C[O] (methoxy radical) + Cc1cccc2cc[c]cc12 | 429 |
| C-H | [CH2]Oc1ccc2cccc(C)c2c1 + [H] (hydrogen atom) | 409 |
| C-H | [CH2]c1cccc2ccc(OC)cc12 + [H] (hydrogen atom) | 372 |
| C-O | [CH3] (methyl radical) + Cc1cccc2ccc([O])cc12 | 263 |

CSCP(C)C:

| bond | radicals formed | bond dissociation enthalpy (kJ/mol) |
| --- | --- | --- |
| C-H | [CH2]P(C)CSC + [H] (hydrogen atom) | 408 |
| C-H | [CH2]SCP(C)C + [H] (hydrogen atom) | 393 |
| C-H | CS[CH]P(C)C + [H] (hydrogen atom) | 376 |
| C-P | C[P]CSC + [CH3] (methyl radical) | 311 |
| C-S | [CH3] (methyl radical) + CP(C)C[S] | 304 |
| C-S | C[S] + [CH2]P(C)C | 286 |
| C-P | [CH2]SC + C[P]C | 276 |

Nc1ccc2c(CO)c[nH]c2c1:

| bond | radicals formed | bond dissociation enthalpy (kJ/mol) |
| --- | --- | --- |
| C-H | Nc1ccc2c(CO)[c][nH]c2c1 + [H] (hydrogen atom) | 499 |
| C-H | Nc1[c]c2[nH]cc(CO)c2cc1 + [H] (hydrogen atom) | 478 |
| C-H | Nc1[c]cc2c(CO)c[nH]c2c1 + [H] (hydrogen atom) | 475 |
| C-H | Nc1c[c]c2c(CO)c[nH]c2c1 + [H] (hydrogen atom) | 475 |
| C-C | Nc1ccc2[c]c[nH]c2c1 + [CH2]O | 448 |
| O-H | Nc1ccc2c(C[O])c[nH]c2c1 + [H] (hydrogen atom) | 443 |
| C-N | [NH2] (amino radical) + OCc1c[nH]c2c[c]ccc12 | 432 |
| N-H | [NH]c1ccc2c(CO)c[nH]c2c1 + [H] (hydrogen atom) | 367 |
| N-H | Nc1ccc2c(c1)[N]C=C2CO + [H] (hydrogen atom) | 367 |
| C-H | Nc1ccc2c([CH]O)c[nH]c2c1 + [H] (hydrogen atom) | 356 |
| C-O | [CH2]c1c[nH]c2cc(N)ccc12 + [OH] (hydroxyl radical) | 340 |

O=S(=O)(Cc1ccccc1)NCCO:

| bond | radicals formed | bond dissociation enthalpy (kJ/mol) |
| --- | --- | --- |
| C-H | O=S(=O)(Cc1[c]cccc1)NCCO + [H] (hydrogen atom) | 476 |
| C-H | O=S(=O)(Cc1cc[c]cc1)NCCO + [H] (hydrogen atom) | 473 |
| C-H | O=S(=O)(Cc1c[c]ccc1)NCCO + [H] (hydrogen atom) | 472 |
| C-C | [CH2]S(=O)(=O)NCCO + [c]1ccccc1 (phenyl radical) | 448 |
| O-H | [O]CCNS(=O)(=O)Cc1ccccc1 + [H] (hydrogen atom) | 442 |
| N-H | O=S(=O)(Cc1ccccc1)[N]CCO + [H] (hydrogen atom) | 424 |
| C-O | [CH2]CNS(=O)(=O)Cc1ccccc1 + [OH] (hydroxyl radical) | 403 |
| C-H | O=S(=O)(Cc1ccccc1)N[CH]CO + [H] (hydrogen atom) | 397 |
| C-H | O=S(=O)(Cc1ccccc1)NC[CH]O + [H] (hydrogen atom) | 388 |
| C-H | O=S(=O)([CH]c1ccccc1)NCCO + [H] (hydrogen atom) | 386 |
| C-N | [NH]S(=O)(=O)Cc1ccccc1 + [CH2]CO | 385 |
| C-C | [CH2]NS(=O)(=O)Cc1ccccc1 + [CH2]O | 357 |
| N-S | O=[S](=O)Cc1ccccc1 + [NH]CCO | 316 |
| C-S | O=[S](=O)NCCO + [CH2]c1ccccc1 (benzyl radical) | 268 |

O=C(O)C(Nc1ccncc1)c1ccco1:

| bond | radicals formed | bond dissociation enthalpy (kJ/mol) |
| --- | --- | --- |
| C-H | O=C(O)C(Nc1ccncc1)c1[c]cco1 + [H] (hydrogen atom) | 505 |
| C-H | O=C(O)C(Nc1ccncc1)c1cc[c]o1 + [H] (hydrogen atom) | 503 |
| C-H | O=C(O)C(Nc1ccncc1)c1c[c]co1 + [H] (hydrogen atom) | 501 |
| C-H | O=C(O)C(Nc1[c]cncc1)c1ccco1 + [H] (hydrogen atom) | 475 |
| C-O | O=[C]C(Nc1ccncc1)c1ccco1 + [OH] (hydroxyl radical) | 461 |
| C-H | O=C(O)C(Nc1c[c]ncc1)c1ccco1 + [H] (hydrogen atom) | 448 |
| C-N | [NH]C(C(=O)O)c1ccco1 + [c]1ccncc1 | 433 |
| N-H | O=C(O)C([N]c1ccncc1)c1ccco1 + [H] (hydrogen atom) | 393 |
| C-C | O=C(O)[CH]Nc1ccncc1 + [c]1ccco1 | 375 |
| C-H | O=C(O)[C](Nc1ccncc1)c1ccco1 + [H] (hydrogen atom) | 321 |
| C-C | O=[C]O + [CH](Nc1ccncc1)c1ccco1 | 298 |
| C-N | O=C(O)[CH]c1ccco1 + [NH]c1ccncc1 | 235 |

CC(=O)Oc1cccc(O)c1:

| bond | radicals formed | bond dissociation enthalpy (kJ/mol) |
| --- | --- | --- |
| C-H | CC(=O)Oc1[c]ccc(O)c1 + [H] (hydrogen atom) | 480 |
| C-H | CC(=O)Oc1cc[c]c(O)c1 + [H] (hydrogen atom) | 477 |
| C-H | CC(=O)Oc1[c]c(O)ccc1 + [H] (hydrogen atom) | 474 |
| C-H | CC(=O)Oc1c[c]cc(O)c1 + [H] (hydrogen atom) | 473 |
| C-O | CC(=O)Oc1c[c]ccc1 + [OH] (hydroxyl radical) | 467 |
| C-O | CC([O])=O + Oc1c[c]ccc1 | 417 |
| C-H | [CH2]C(=O)Oc1cccc(O)c1 + [H] (hydrogen atom) | 412 |
| C-C | [CH3] (methyl radical) + O=[C]Oc1cccc(O)c1 | 389 |
| O-H | CC(=O)Oc1cccc([O])c1 + [H] (hydrogen atom) | 367 |
| C-O | C[C]=O (acetyl radical) + [O]c1cccc(O)c1 | 315 |

O=Cc1nncs1:

| bond | radicals formed | bond dissociation enthalpy (kJ/mol) |
| --- | --- | --- |
| C-H | O=Cc1nn[c]s1 + [H] (hydrogen atom) | 479 |
| C-C | [CH]=O (formyl radical) + [c]1nncs1 | 412 |
| C-H | O=[C]c1nncs1 + [H] (hydrogen atom) | 390 |